Reaction enthalpies from bond strengths (calculated, gas phase, 298.15 K, bond dissociation enthalpies in kcal/mol, ±0.5 kcal/mol)

N#CCC(=O)OCCO + S → OCS + COC(=O)CC#N
Broken: C-C in N#CCC(=O)OCCO 88.5, S-H in S 90.9
Formed: C-S in OCS 72.8, C-H in COC(=O)CC#N 100.3
ΔH = 179.4 - 173.1 = 6.3 kcal/mol